Bond lengths and angles, calculated (isolated molecules, atoms numbered as in the SMILES, hydrogens last)

CC(=O)[C@H](O)/C=C/F:

bond	length (Å)
C1-C2	1.500
C2=O3	1.211
C2-C4	1.529
C4-O5	1.397
C4-C6	1.502
C6=C7	1.324
C7-F8	1.342

angle	value (degrees)
C1-C2-O3	122.9
C1-C2-C4	118.3
O3-C2-C4	118.8
C2-C4-O5	109.7
C2-C4-C6	110.8
O5-C4-C6	111.9
C4-C6-C7	121.8
C6-C7-F8	120.8

C/[N+]([O-])=C/O:

bond	length (Å)
C1-N2	1.449
N2-O3	1.306
N2=C4	1.298
C4-O5	1.320

angle	value (degrees)
C1-N2-O3	118.0
C1-N2-C4	123.8
O3-N2-C4	118.2
N2-C4-O5	116.6

C#CC[C@H]1C[C@H]1/C=C/C(=O)OC:

bond	length (Å)
C1#C2	1.205
C2-C3	1.463
C3-C4	1.511
C4-C5	1.491
C5-C6	1.518
C6-C7	1.464
C7=C8	1.336
C8-C9	1.473
C9=O10	1.208
C9-O11	1.346
O11-C12	1.430
C6-C4	1.515

angle	value (degrees)
C1-C2-C3	178.7
C2-C3-C4	112.2
C3-C4-C5	120.2
C3-C4-C6	121.2
C5-C4-C6	60.6
C4-C5-C6	60.4
C5-C6-C7	119.1
C5-C6-C4	58.9
C7-C6-C4	121.0
C6-C7-C8	124.3
C7-C8-C9	119.9
C8-C9-O10	125.9
C8-C9-O11	110.9
O10-C9-O11	123.2

C#CC[C@H]1C[C@H]1/C=C\C(=O)OC:

bond	length (Å)
C1#C2	1.205
C2-C3	1.463
C3-C4	1.512
C4-C5	1.490
C5-C6	1.519
C6-C7	1.465
C7=C8	1.342
C8-C9	1.473
C9=O10	1.209
C9-O11	1.348
O11-C12	1.429
C6-C4	1.516

angle	value (degrees)
C1-C2-C3	178.7
C2-C3-C4	112.5
C3-C4-C5	120.0
C3-C4-C6	121.8
C5-C4-C6	60.7
C4-C5-C6	60.5
C5-C6-C7	118.5
C5-C6-C4	58.8
C7-C6-C4	120.1
C6-C7-C8	127.7
C7-C8-C9	125.1
C8-C9-O10	127.5
C8-C9-O11	109.9
O10-C9-O11	122.6

C#CC[C@H]1C[C@@H]1/C=C/C(=O)OC:

bond	length (Å)
C1#C2	1.205
C2-C3	1.461
C3-C4	1.516
C4-C5	1.490
C5-C6	1.517
C6-C7	1.463
C7=C8	1.337
C8-C9	1.473
C9=O10	1.208
C9-O11	1.346
O11-C12	1.430
C6-C4	1.511

angle	value (degrees)
C1-C2-C3	179.2
C2-C3-C4	113.8
C3-C4-C5	121.6
C3-C4-C6	120.4
C5-C4-C6	60.7
C4-C5-C6	60.3
C5-C6-C7	118.9
C5-C6-C4	59.0
C7-C6-C4	118.5
C6-C7-C8	124.9
C7-C8-C9	120.1
C8-C9-O10	126.0
C8-C9-O11	110.8
O10-C9-O11	123.1

C#CC[C@H]1C[C@@H]1/C=C\C(=O)OC:

bond	length (Å)
C1#C2	1.205
C2-C3	1.463
C3-C4	1.510
C4-C5	1.488
C5-C6	1.519
C6-C7	1.464
C7=C8	1.341
C8-C9	1.473
C9=O10	1.209
C9-O11	1.347
O11-C12	1.430
C6-C4	1.513

angle	value (degrees)
C1-C2-C3	178.6
C2-C3-C4	112.0
C3-C4-C5	119.6
C3-C4-C6	118.1
C5-C4-C6	60.8
C4-C5-C6	60.4
C5-C6-C7	117.5
C5-C6-C4	58.8
C7-C6-C4	117.7
C6-C7-C8	128.3
C7-C8-C9	124.8
C8-C9-O10	127.3
C8-C9-O11	110.0
O10-C9-O11	122.7